Bond dissociation enthalpies (computed, isolated molecules, 298.15 K, ±0.5 kcal/mol):

COc1ccc(CC(CC#N)=NO)cc1

bond	radicals formed	bond dissociation enthalpy (kcal/mol)
N-O	COc1ccc(CC(=[N])CC#N)cc1 + hydroxyl radical ([OH])	62.6
C-O	methyl radical ([CH3]) + N#CCC(Cc1ccc([O])cc1)=NO	65.1
C-H	COc1ccc([CH]C(CC#N)=NO)cc1 + hydrogen atom ([H])	83.9
C-H	COc1ccc(CC([CH]C#N)=NO)cc1 + hydrogen atom ([H])	84.2
O-H	COc1ccc(CC(CC#N)=N[O])cc1 + hydrogen atom ([H])	85.8
C-C	[CH2]c1ccc(OC)cc1 + N#CC[C]=NO	88.7
C-C	COc1ccc(C[C]=NO)cc1 + [CH2]C#N	90.5
C-C	COc1cc[c]cc1 + [CH2]C(CC#N)=NO	91.3
C-H	[CH2]Oc1ccc(CC(CC#N)=NO)cc1 + hydrogen atom ([H])	97.7
C-O	methoxy radical (C[O]) + N#CCC(Cc1cc[c]cc1)=NO	102.1
C-C	[CH2]C(Cc1ccc(OC)cc1)=NO + [C]#N	108.6
C-H	COc1c[c]c(CC(CC#N)=NO)cc1 + hydrogen atom ([H])	113.0
C-H	COc1[c]cc(CC(CC#N)=NO)cc1 + hydrogen atom ([H])	113.1

CP(C)C(CB(O)O)=NO

bond	radicals formed	bond dissociation enthalpy (kcal/mol)
N-O	CP(C)C(=[N])CB(O)O + hydroxyl radical ([OH])	60.1
C-P	methyl radical ([CH3]) + C[P]C(CB(O)O)=NO	72.3
C-P	C[P]C + ON=[C]CB(O)O	78.8
O-H	CP(C)C(CB(O)O)=N[O] + hydrogen atom ([H])	86.2
C-H	CP(C)C([CH]B(O)O)=NO + hydrogen atom ([H])	87.2
C-C	CP(C)[C]=NO + [CH2]B(O)O	91.5
C-B	[CH2]C(=NO)P(C)C + O[B]O	96.8
C-H	[CH2]P(C)C(CB(O)O)=NO + hydrogen atom ([H])	97.9
O-H	CP(C)C(CB([O])O)=NO + hydrogen atom ([H])	115.1
B-O	CP(C)C(C[B]O)=NO + hydroxyl radical ([OH])	150.6

CP(C)CC(=NO)P(C)C

bond	radicals formed	bond dissociation enthalpy (kcal/mol)
N-O	CP(C)CC(=[N])P(C)C + hydroxyl radical ([OH])	57.6
C-P	C[P]C + [CH2]C(=NO)P(C)C	61.6
C-P	C[P]C(CP(C)C)=NO + methyl radical ([CH3])	70.3
C-P	methyl radical ([CH3]) + C[P]CC(=NO)P(C)C	73.7
C-P	CP(C)C[C]=NO + C[P]C	77.5
O-H	CP(C)CC(=N[O])P(C)C + hydrogen atom ([H])	83.4
C-C	[CH2]P(C)C + CP(C)[C]=NO	86.0
C-H	CP(C)[CH]C(=NO)P(C)C + hydrogen atom ([H])	86.5
C-H	[CH2]P(C)CC(=NO)P(C)C + hydrogen atom ([H])	97.6
C-H	[CH2]P(C)C(CP(C)C)=NO + hydrogen atom ([H])	97.7

CS(=O)(=O)CC(=NO)C1CC1

bond	radicals formed	bond dissociation enthalpy (kcal/mol)
C-S	C[S](=O)=O + [CH2]C(=NO)C1CC1	60.2
N-O	CS(=O)(=O)CC(=[N])C1CC1 + hydroxyl radical ([OH])	63.5
C-S	methyl radical ([CH3]) + O=[S](=O)CC(=NO)C1CC1	73.0
O-H	CS(=O)(=O)CC(=N[O])C1CC1 + hydrogen atom ([H])	85.3
C-H	CS(=O)(=O)[CH]C(=NO)C1CC1 + hydrogen atom ([H])	93.4
C-H	CS(=O)(=O)CC(=NO)[C]1CC1 + hydrogen atom ([H])	97.0
C-C	[CH2]S(C)(=O)=O + ON=[C]C1CC1	99.3
C-H	[CH2]S(=O)(=O)CC(=NO)C1CC1 + hydrogen atom ([H])	104.7
C-H	CS(=O)(=O)CC(=NO)C1[CH]C1 + hydrogen atom ([H])	109.7
C-C	CS(=O)(=O)C[C]=NO + [CH]1CC1	109.9